Calculated tautomeric equilibria (isolated molecules, 298.15 K, ±0.02 eV)

tautomer A	tautomer B	ΔH (A to B) (eV)	ΔG (A to B) (eV)
O=C(O)C(O)C=CC(F)F	O=C(C=CC(F)F)C(O)O	0.623	0.597
O=C(O)C(O)C=CC(F)F	OC(O)=C(O)C=CC(F)F	0.796	0.782
O=C(O)C(O)C=CCc1ccccc1	OC(=CC=Cc1ccccc1)C(O)O	0.680	0.665
O=C(O)C(O)C=CCc1ccccc1	O=C(CC=Cc1ccccc1)C(O)O	0.520	0.495
O=C(O)C(O)C=CCc1ccccc1	O=C(C=CCc1ccccc1)C(O)O	0.501	0.493
O=C(O)C(O)C=CCc1ccccc1	OC(O)=C(O)CC=Cc1ccccc1	0.914	0.889
O=CC=CC(O)C(=O)O	O=CCC=C(O)C(=O)O	-0.203	-0.276
O=CC=CC(O)C(=O)O	O=C(O)C(=O)CC=CO	0.026	-0.042
O=CC=CC(O)C(=O)O	O=CC=CC(=O)C(O)O	0.659	0.570
O=CC=CC(O)C(=O)O	O=CC=CC(O)=C(O)O	0.549	0.521